Conformers (calculated, isolated molecules, atoms numbered as in the SMILES, hydrogens last, from a machine-learned potential, ±0.4 kJ/mol):

O=C(O)[C@@H]1C[C@H](S(=O)(=O)c2ccc3c(c2)CCN3)C[C@@H]1Cl:

conformer  shape                                                                    energy above the lowest (kJ/mol)
1          O1-C2-O3-H22 2°; O1-C2-C4-C5 0°; C5-C6-S7-O8 52°; C6-S7-C10-C11 87°      0.00
2          O1-C2-O3-H22 -1°; O1-C2-C4-C5 179°; C5-C6-S7-O8 51°; C6-S7-C10-C11 -92°  3.60
3          O1-C2-O3-H22 -1°; O1-C2-C4-C5 179°; C5-C6-S7-O8 52°; C6-S7-C10-C11 88°   3.62
4          O1-C2-O3-H22 -1°; O1-C2-C4-C5 179°; C5-C6-S7-O8 52°; C6-S7-C10-C11 88°   3.78
5          O1-C2-O3-H22 2°; O1-C2-C4-C5 -4°; C5-C6-S7-O8 173°; C6-S7-C10-C11 86°    5.09

O=C(O)[C@@H]1C[C@@H](S)C[C@@H]1CCO:

conformer  shape                                                                                                                            energy above the lowest (kJ/mol)
1          O1-C2-O3-H13 174°; O1-C2-C4-C5 19°; C5-C6-S7-H18 -175°; C8-C9-C10-C11 170°; C9-C10-C11-O12 65°; hydrogen bond O3-H···O12 1.80 Å  0.00
2          O1-C2-O3-H13 174°; O1-C2-C4-C5 18°; C5-C6-S7-H18 -58°; C8-C9-C10-C11 169°; C9-C10-C11-O12 64°; hydrogen bond O3-H···O12 1.80 Å   1.47
3          O1-C2-O3-H13 1°; O1-C2-C4-C5 84°; C5-C6-S7-H18 -62°; C8-C9-C10-C11 176°; C9-C10-C11-O12 69°                                      8.52
4          O1-C2-O3-H13 0°; O1-C2-C4-C5 -148°; C5-C6-S7-H18 -174°; C8-C9-C10-C11 179°; C9-C10-C11-O12 -57°                                  8.67
5          O1-C2-O3-H13 1°; O1-C2-C4-C5 30°; C5-C6-S7-H18 -176°; C8-C9-C10-C11 175°; C9-C10-C11-O12 -179°                                   8.97

O=C(O)[C@@H]1C[C@@H](S)C[C@H]1CCO:

conformer  shape                                                                                                                              energy above the lowest (kJ/mol)
1          O1-C2-O3-H13 0°; O1-C2-C4-C5 118°; C5-C6-S7-H18 63°; C8-C9-C10-C11 -177°; C9-C10-C11-O12 61°; hydrogen bond O12-H···O1 2.02 Å      0.00
2          O1-C2-O3-H13 0°; O1-C2-C4-C5 -159°; C5-C6-S7-H18 -65°; C8-C9-C10-C11 -172°; C9-C10-C11-O12 -72°; hydrogen bond O12-H···O1 1.91 Å   2.31
3          O1-C2-O3-H13 0°; O1-C2-C4-C5 -157°; C5-C6-S7-H18 -179°; C8-C9-C10-C11 -173°; C9-C10-C11-O12 -73°; hydrogen bond O12-H···O1 1.91 Å  2.83
4          O1-C2-O3-H13 179°; O1-C2-C4-C5 19°; C5-C6-S7-H18 -58°; C8-C9-C10-C11 -169°; C9-C10-C11-O12 -71°; hydrogen bond O3-H···O12 1.75 Å   9.32
5          O1-C2-O3-H13 2°; O1-C2-C4-C5 93°; C5-C6-S7-H18 -63°; C8-C9-C10-C11 -172°; C9-C10-C11-O12 -65°                                      10.92